Reaction enthalpies from bond strengths, computed (isolated molecules, 298.15 K, bond dissociation enthalpies in kJ/mol, machine-learned potential, ±3 kJ/mol):

CC(C)c1cccc(NCCO)c1 + chlorine, ClCl → CC(C)c1cccc(NCC(O)Cl)c1 + hydrogen chloride, Cl; broken C-H in CC(C)c1cccc(NCCO)c1 391.8, Cl-Cl in chlorine, ClCl 242.0; formed C-Cl in CC(C)c1cccc(NCC(O)Cl)c1 348.8, H-Cl in hydrogen chloride, Cl 431.1; ΔH 633.8 - 779.9 = -146.1 kJ/mol